Geometry, calculated (isolated molecules, Å, at the energy minimum)

30
C10H12O6S2
C -1.87 0.64 -3.59
C 1.16 0.14 2.18
C -0.97 0.50 3.92
H 2.55 1.43 3.17
O -2.79 -1.72 -4.20
H -0.69 1.54 4.00
H -1.17 0.56 -4.42
S 0.49 -0.48 3.70
H -0.08 -1.69 -3.45
H 2.59 1.47 -1.13
O 1.41 -0.14 4.75
H -1.44 1.18 -2.76
C 2.17 1.09 2.22
C -0.77 -1.78 -2.62
O 1.06 0.13 -2.59
H -2.81 1.09 -3.91
C 1.19 0.15 -0.21
H -1.64 0.32 3.08
O -0.23 -1.28 -1.41
C 2.70 1.57 1.02
O -3.12 -0.87 -1.88
S -2.32 -0.99 -3.06
C 2.20 1.11 -0.19
H 3.49 2.31 1.04
O 0.09 -1.83 3.48
H -1.05 -2.82 -2.45
C 0.67 -0.35 0.98
H -1.42 0.15 4.85
H -0.10 -1.11 0.97
C 0.70 -0.31 -1.53

Structure: CS(=O)(=O)COC(=O)c1cccc(S(C)(=O)=O)c1

29
C10H13NO4S
H -2.89 2.54 -0.43
N -3.48 0.99 1.65
O -1.78 0.80 -0.60
O 0.82 -2.73 1.54
H -4.14 0.61 2.31
H 3.85 -1.31 -0.93
C 2.78 -1.30 2.44
O 3.12 -3.18 0.69
C -3.04 1.49 -0.69
C 0.63 -0.44 -0.27
H -0.17 -0.71 0.40
H -4.10 -0.23 -0.01
C 1.50 0.84 -2.13
C 2.73 0.19 -2.01
C -0.83 1.25 -1.44
C 1.87 -1.07 -0.16
O -1.01 2.13 -2.24
C 0.46 0.52 -1.26
H 1.34 1.59 -2.89
H 3.72 -0.86 2.11
H -4.94 1.31 0.20
C 2.91 -0.77 -1.03
H 3.53 0.42 -2.70
H 2.07 -0.53 2.72
H -2.62 0.47 1.76
H -3.41 1.42 -1.71
S 2.11 -2.26 1.12
C -3.97 0.82 0.28
H 2.95 -1.99 3.26

Structure: CS(=O)(=O)c1cccc(C(=O)OCCN)c1

31
C12H16O2S
H -3.92 0.51 -0.41
O 2.06 0.38 -0.98
C -2.24 -0.03 1.67
H 2.98 -1.83 0.41
H -2.09 2.03 2.35
C 4.04 -1.72 0.19
C 3.43 0.40 -1.40
H -0.64 -1.45 2.03
H -2.03 -1.64 3.10
C -2.56 0.83 -2.04
H -2.13 -2.19 1.42
C -1.73 -1.41 2.08
H 4.62 -2.11 1.02
C -1.89 0.29 0.23
C -0.55 0.33 -0.18
S 4.47 0.01 -0.01
H -0.96 1.09 -3.46
H -3.33 -0.04 1.74
C -1.23 0.87 -2.44
C 1.18 0.67 -1.97
H 3.57 -0.31 -2.21
H -2.01 0.83 3.64
H 4.29 -2.28 -0.71
H 3.70 1.39 -1.75
C -1.71 1.04 2.62
H -3.35 1.03 -2.75
O 1.52 0.92 -3.10
H 0.24 0.14 0.53
C -0.23 0.62 -1.50
H -0.62 1.09 2.59
C -2.88 0.54 -0.71

Structure: CSCOC(=O)c1cccc(C(C)C)c1

26
C10H11NO3S
H 1.03 1.35 -4.80
H 2.45 1.12 2.10
C -0.94 -0.76 0.09
H -1.20 -1.23 -3.73
O -1.30 -1.46 2.35
C -1.60 -1.88 -0.43
H 0.56 -0.28 -4.52
C -1.68 -2.04 -1.81
N 0.48 0.69 -4.28
H 0.13 1.05 -0.36
C 2.56 1.13 3.18
H -0.12 1.76 3.53
H -0.93 0.21 3.91
H 3.56 0.81 3.45
O -0.31 0.53 1.95
H -2.03 -2.59 0.25
C 0.21 1.05 -2.99
S 1.41 -0.03 3.94
O 0.46 2.16 -2.56
C -0.12 0.69 3.36
C -0.44 0.01 -2.13
H 2.40 2.14 3.56
H -2.20 -2.89 -2.22
C -0.37 0.18 -0.75
C -0.88 -0.63 1.57
C -1.10 -1.10 -2.66

Structure: CSCOC(=O)c1cccc(C(N)=O)c1